Computed enthalpies of homolysis (isolated molecules, 298.15 K, some bonds left out, ±3 kJ/mol)

**CC(=O)N(C(=O)N1CCCOC1)c1cc[nH]c1C(=O)O**

bond: radicals formed | enthalpy of homolysis (kJ/mol)
- C-H: CC(=O)N(C(=O)N1CCCOC1)c1[c]c[nH]c1C(=O)O + hydrogen atom, [H] | 504.3
- C-H: CC(=O)N(C(=O)N1CCCOC1)c1c[c][nH]c1C(=O)O + hydrogen atom, [H] | 501.5
- C-C: CC(=O)N(C(=O)N1CCCOC1)c1[c][nH]cc1 + O=[C]O | 490.5
- O-H: CC(=O)N(C(=O)N1CCCOC1)c1cc[nH]c1C([O])=O + hydrogen atom, [H] | 466.1
- C-O: CC(=O)N(C(=O)N1CCCOC1)c1cc[nH]c1[C]=O + hydroxyl radical, [OH] | 462.6
- C-N: CC(=O)[N]C(=O)N1CCCOC1 + O=C(O)c1[c]cc[nH]1 | 456.2
- C-H: CC(=O)N(C(=O)N1C[CH]COC1)c1cc[nH]c1C(=O)O + hydrogen atom, [H] | 425.1
- C-H: [CH2]C(=O)N(C(=O)N1CCCOC1)c1cc[nH]c1C(=O)O + hydrogen atom, [H] | 409.3
- N-H: CC(=O)N(C(=O)N1CCCOC1)C1=C(C(=O)O)[N]C=C1 + hydrogen atom, [H] | 408.9
- C-H: CC(=O)N(C(=O)N1CC[CH]OC1)c1cc[nH]c1C(=O)O + hydrogen atom, [H] | 404.9
- C-H: CC(=O)N(C(=O)N1[CH]CCOC1)c1cc[nH]c1C(=O)O + hydrogen atom, [H] | 403.4
- C-H: CC(=O)N(C(=O)N1[CH]OCCC1)c1cc[nH]c1C(=O)O + hydrogen atom, [H] | 396.6
- C-N: CC(=O)N([C]=O)c1cc[nH]c1C(=O)O + C1C[N]COC1 | 381.5
- C-C: methyl radical, [CH3] + O=[C]N(C(=O)N1CCCOC1)c1cc[nH]c1C(=O)O | 365.5
- C-N: CC(=O)[N]c1cc[nH]c1C(=O)O + O=[C]N1CCCOC1 | 298.8
- C-N: acetyl radical, C[C]=O + O=C(O)c1[nH]ccc1[N]C(=O)N1CCCOC1 | 295.1

**CC(=O)N(C(=O)Nc1ncns1)c1cnccn1**

- C-N: CC(=O)N(C([NH])=O)c1cnccn1 + [c]1ncns1 | 490.4
- C-H: CC(=O)N(C(=O)Nc1n[c]ns1)c1cnccn1 + hydrogen atom, [H] | 473.3
- C-H: CC(=O)N(C(=O)Nc1ncns1)c1cn[c]cn1 + hydrogen atom, [H] | 455.8
- C-H: CC(=O)N(C(=O)Nc1ncns1)c1cnc[c]n1 + hydrogen atom, [H] | 454.8
- C-H: CC(=O)N(C(=O)Nc1ncns1)c1[c]nccn1 + hydrogen atom, [H] | 454.2
- C-N: CC(=O)[N]C(=O)Nc1ncns1 + [c]1cnccn1 | 450.5
- N-H: CC(=O)N(C(=O)[N]c1ncns1)c1cnccn1 + hydrogen atom, [H] | 433.2
- C-H: [CH2]C(=O)N(C(=O)Nc1ncns1)c1cnccn1 + hydrogen atom, [H] | 412.9
- C-N: CC(=O)[N]c1cnccn1 + O=[C]Nc1ncns1 | 385.1
- C-C: methyl radical, [CH3] + O=[C]N(C(=O)Nc1ncns1)c1cnccn1 | 383.2
- C-N: CC(=O)N([C]=O)c1cnccn1 + [NH]c1ncns1 | 380.7
- C-N: acetyl radical, C[C]=O + O=C([N]c1cnccn1)Nc1ncns1 | 363.0

**CC(=O)N(C(C)CNO)C1(C(F)(F)F)OC1S(N)(=O)=O**

- C-F: CC(=O)N(C(C)CNO)C1([C](F)F)OC1S(N)(=O)=O + fluorine atom, [F] | 534.0
- N-H: CC(=O)N(C(C)CNO)C1(C(F)(F)F)OC1S([NH])(=O)=O + hydrogen atom, [H] | 467.8
- C-H: CC(=O)N(C(C)CNO)C1(C(F)(F)F)O[C]1S(N)(=O)=O + hydrogen atom, [H] | 437.1
- C-H: [CH2]C(CNO)N(C(C)=O)C1(C(F)(F)F)OC1S(N)(=O)=O + hydrogen atom, [H] | 427.8
- C-H: [CH2]C(=O)N(C(C)CNO)C1(C(F)(F)F)OC1S(N)(=O)=O + hydrogen atom, [H] | 419.4
- C-H: CC(=O)N(C(C)[CH]NO)C1(C(F)(F)F)OC1S(N)(=O)=O + hydrogen atom, [H] | 407.3
- C-N: CC(=O)[N]C(C)CNO + NS(=O)(=O)C1O[C]1C(F)(F)F | 406.1
- C-N: CC(=O)[N]C1(C(F)(F)F)OC1S(N)(=O)=O + C[CH]CNO | 403.3
- C-H: C[C](CNO)N(C(C)=O)C1(C(F)(F)F)OC1S(N)(=O)=O + hydrogen atom, [H] | 403.1
- C-C: CC(=O)N([C]1OC1S(N)(=O)=O)C(C)CNO + F[C](F)F | 393.4
- C-N: acetyl radical, C[C]=O + CC(CNO)[N]C1(C(F)(F)F)OC1S(N)(=O)=O | 389.1
- C-C: methyl radical, [CH3] + CC(CNO)N([C]=O)C1(C(F)(F)F)OC1S(N)(=O)=O | 371.8
- C-C: CC(=O)N([CH]CNO)C1(C(F)(F)F)OC1S(N)(=O)=O + methyl radical, [CH3] | 362.8
- N-H: CC(=O)N(C(C)C[N]O)C1(C(F)(F)F)OC1S(N)(=O)=O + hydrogen atom, [H] | 356.8
- C-C: C[CH]N(C(C)=O)C1(C(F)(F)F)OC1S(N)(=O)=O + [CH2]NO | 342.3
- N-S: CC(=O)N(C(C)CNO)C1(C(F)(F)F)OC1[S](=O)=O + amino radical, [NH2] | 336.4
- C-S: CC(=O)N(C(C)CNO)C1(C(F)(F)F)[CH]O1 + N[S](=O)=O | 326.7
- O-H: CC(=O)N(C(C)CN[O])C1(C(F)(F)F)OC1S(N)(=O)=O + hydrogen atom, [H] | 321.9
- C-N: [CH2]C(C)N(C(C)=O)C1(C(F)(F)F)OC1S(N)(=O)=O + [NH]O | 302.1

**CC(=O)N(C)C1OCCC(C)(CN)C1N(C)C**

- C-H: [CH2]C1(CN)CCOC(N(C)C(C)=O)C1N(C)C + hydrogen atom, [H] | 429.2
- C-H: CC(=O)N(C)C1OC[CH]C(C)(CN)C1N(C)C + hydrogen atom, [H] | 419.0
- C-H: [CH2]C(=O)N(C)C1OCCC(C)(CN)C1N(C)C + hydrogen atom, [H] | 418.1
- N-H: CC(=O)N(C)C1OCCC(C)(C[NH])C1N(C)C + hydrogen atom, [H] | 416.6
- C-H: [CH2]N(C(C)=O)C1OCCC(C)(CN)C1N(C)C + hydrogen atom, [H] | 405.4
- C-H: CC(=O)N(C)C1O[CH]CC(C)(CN)C1N(C)C + hydrogen atom, [H] | 397.6
- C-H: CC(=O)N(C)C1OCCC(C)(CN)[C]1N(C)C + hydrogen atom, [H] | 393.4
- C-H: [CH2]N(C)C1C(N(C)C(C)=O)OCCC1(C)CN + hydrogen atom, [H] | 390.4
- C-H: CC(=O)N(C)[C]1OCCC(C)(CN)C1N(C)C + hydrogen atom, [H] | 384.3
- C-H: CC(=O)N(C)C1OCCC(C)([CH]N)C1N(C)C + hydrogen atom, [H] | 377.5
- C-N: acetyl radical, C[C]=O + C[N]C1OCCC(C)(CN)C1N(C)C | 373.9
- C-N: C[N]C(C)=O + CN(C)C1[CH]OCCC1(C)CN | 372.2
- C-C: CC(=O)N(C)C1OCC[C](CN)C1N(C)C + methyl radical, [CH3] | 368.1
- C-C: methyl radical, [CH3] + CN(C)C1C(N(C)[C]=O)OCCC1(C)CN | 364.3
- C-N: [CH2]C1(C)CCOC(N(C)C(C)=O)C1N(C)C + amino radical, [NH2] | 352.9
- C-C: C[C]1CCOC(N(C)C(C)=O)C1N(C)C + [CH2]N | 332.8
- C-N: CC(=O)N(C)C1[CH]C(C)(CN)CCO1 + C[N]C | 315.1
- C-N: C[N]C1C(N(C)C(C)=O)OCCC1(C)CN + methyl radical, [CH3] | 314.7